Heats of reaction (computed, isolated molecules, 298.15 K, ±2 to 4 kJ/mol)

| reaction | ΔH (kJ/mol) | Gibbs energy of reaction (kJ/mol) |
| --- | --- | --- |
| SCCCCCl + methane (C) = CCCCS + chloromethane (CCl) | 20 | 13 |
| SCCCCCl + chlorine (ClCl) = SCC(Cl)CCCl + hydrogen chloride (Cl) | -130 | -127 |
| C=CC(C#CC)OCC=COC + water (O) = CC#CC(OCC=COC)C(C)O | -63 | -14 |
| C=CC(C#CC)OCC=COC + bromine (BrBr) = C=CC(C#CC)OCC(Br)C(Br)OC | -121 | -72 |
| C=COS(=O)(=O)O + hydrogen ([H][H]) = CCOS(=O)(=O)O | -137 | -100 |
| C=COS(=O)(=O)O + hydrogen bromide (Br) = O=S(=O)(O)OCCBr | -70 | -25 |
| CC(=O)Nc1cc2cccc(C(C)C)c2[nH]1 + nitric acid (O[N+](=O)[O-]) = CC(=O)Nc1cc2c([N+](=O)[O-])ccc(C(C)C)c2[nH]1 + water (O) | -140 | -133 |
| CC(=O)Nc1cc2cccc(C(C)C)c2[nH]1 + methane (C) = CC(=O)Nc1cc2cccc(C)c2[nH]1 + propane (CCC) | 13 | 3 |